Relaxed molecules: computed positions (Å); atoms in no particular order

{"atoms": ["C", "H", "H", "H", "H", "H", "O", "C", "H", "O", "H", "C", "C", "C", "H", "H", "C", "H", "H", "H", "C", "H", "H", "H", "C", "H", "H", "C", "H"],
 "positions": [[1.55, -0.44, -0.45], [2.69, -0.38, 1.41], [1.16, 1.42, -1.52], [-0.52, -0.97, -0.48], [-3.6, -1.34, 0.08], [0.7, -0.04, -2.4], [-2.3, 1.78, 1.73], [-3.48, -0.5, -0.59], [-4.02, -0.52, -1.52], [0.21, 1.02, 2.05], [-3.24, 1.72, 1.92], [1.98, -1.86, -0.82], [-2.68, 0.52, -0.27], [1.45, 0.39, -1.72], [-0.34, 1.69, 2.47], [-2.1, -0.28, 1.62], [2.61, 0.17, 0.47], [-0.25, 1.58, 0.11], [2.94, -1.85, -1.33], [1.25, -2.33, -1.48], [-1.92, 0.6, 1.01], [-2.57, 1.36, -0.94], [2.37, 1.2, 0.72], [2.41, 0.41, -2.24], [0.18, -0.54, 0.24], [2.09, -2.48, 0.08], [0.25, -1.24, 1.08], [-0.41, 0.74, 0.8], [3.58, 0.15, -0.02]]}

Bonds of each atom but hydrogen, with their lengths:
C1: C12 1.53, C14 1.52, C17 1.53, C25 1.54
O7: H11 0.96, C21 1.43
C8: H5 1.08, H9 1.08, C13 1.34
O10: H15 0.96, C28 1.42
C12: C1 1.53, H19 1.09, H20 1.09, H26 1.10
C13: C8 1.34, C21 1.49, H22 1.08
C14: C1 1.52, H3 1.09, H6 1.10, H24 1.09
C17: C1 1.53, H2 1.09, H23 1.09, H29 1.09
C21: O7 1.43, C13 1.49, H16 1.09, C28 1.53
C25: C1 1.54, H4 1.09, H27 1.10, C28 1.52
C28: O10 1.42, H18 1.10, C21 1.53, C25 1.52

Double bond: C8=C13

C21 [C@H]: H16, O7, C28 anticlockwise seen from C13
C28 [C@@H]: H18, O10, C25 clockwise seen from C21

SMILES: C=C[C@H](O)[C@@H](O)CC(C)(C)C

Atoms in the order of the SMILES: C8, C13, C21, O7, C28, O10, C25, C1, C14, C17, C12


{"atoms": ["H", "H", "C", "C", "C", "C", "H", "C", "H", "H", "H", "H", "H", "H", "C", "O", "H", "H", "H", "O"],
 "positions": [[0.81, -1.43, 0.78], [-0.76, -0.55, -3.42], [-1.2, 0.31, -0.07], [-0.92, -0.67, -2.35], [-0.99, 0.39, -1.56], [0.08, 0.58, 0.71], [2.81, 0.87, 1.08], [2.41, -0.11, 1.34], [-2.49, -1.11, -0.12], [-1.0, -1.67, -1.96], [-0.19, 0.62, 1.77], [0.43, 1.58, 0.43], [-2.28, 1.32, 1.17], [2.17, -0.1, 2.41], [1.18, -0.45, 0.51], [-1.66, -0.95, 0.35], [-0.9, 1.39, -1.95], [3.21, -0.84, 1.19], [1.45, -0.48, -0.55], [-2.17, 1.3, 0.22]]}

Bonds of each atom but hydrogen, with their lengths:
C3: C5 1.51, C6 1.52, O16 1.41, O20 1.42
C4: H2 1.09, C5 1.32, H10 1.08
C5: C3 1.51, C4 1.32, H17 1.08
C6: C3 1.52, H11 1.09, H12 1.10, C15 1.52
C8: H7 1.09, H14 1.10, C15 1.52, H18 1.09
C15: H1 1.08, C6 1.52, C8 1.52, H19 1.09
O16: C3 1.41, H9 0.97
O20: C3 1.42, H13 0.96

Double bond: C4=C5

SMILES: C=CC(O)(O)CCC

Atoms in the order of the SMILES: C4, C5, C3, O20, O16, C6, C15, C8